Acidities of CC(C)(C)c1coc(C(=O)O)n1, computed (isolated molecules, 298.15 K, ±0.5 kcal/mol)

{"ion_formed": "CC(C)(C)c1coc(C(=O)[O-])n1", "atom": "O", "deprotonation_enthalpy_kcal_per_mol": 336.0}